# Electron affinities of radicals, computed (gas phase, 298.15 K, from a machine-learned potential, ±0.4 kcal/mol)

{"radical": "CNC1C[C]1S(N)(=O)=O", "anion": "CNC1C[C-]1S(N)(=O)=O", "electron_affinity_kcal_per_mol": 52.2}
{"radical": "CNC1CC1S([NH])(=O)=O", "anion": "CNC1CC1S([NH-])(=O)=O", "electron_affinity_kcal_per_mol": 74.0}
{"radical": "N#C[CH]CC(=O)O", "anion": "N#C[CH-]CC(=O)O", "electron_affinity_kcal_per_mol": 54.2}
{"radical": "N#CC[CH]C(=O)O", "anion": "N#CC[CH-]C(=O)O", "electron_affinity_kcal_per_mol": 54.3}
{"radical": "N#CCCC([O])=O", "anion": "N#CCCC(=O)[O-]", "electron_affinity_kcal_per_mol": 91.4}